Proton affinities, calculated (gas phase, 298.15 K, from a machine-learned potential, ±0.02 eV)

C#CC1CC(N(C)C)OC1=O:

ion formed: atom | proton affinity (eV)
C#CC1CC([NH+](C)C)OC1=O: N | 9.416

CS(=O)CC(S)CC=O:

CS(=[OH+])CC(S)CC=O: O | 9.421

O=C1NC(C(F)(F)F)C1B(O)O:

OB(O)C1C(=[OH+])NC1C(F)(F)F: O | 8.740

CSCNC(=O)CF:

CSCNC(=[OH+])CF: O | 8.821
C[SH+]CNC(=O)CF: S | 8.690

NC(=O)c1cccc2cc(S)[nH]c12:

NC(=[OH+])c1cccc2cc(S)[nH]c12: O | 9.080
NC(=O)c1cccc2cc([SH2+])[nH]c12: S | 8.137

Cc1nnn([Si](C)(C)C(C#N)[Si](C)(C)CBr)n1:

Cc1nn([Si](C)(C)C(C#N)[Si](C)(C)CBr)n[nH+]1: N | 9.473
Cc1n[nH+]n([Si](C)(C)C(C#N)[Si](C)(C)CBr)n1: N | 9.240
Cc1nnn([Si](C)(C)C(C#N)[Si](C)(C)CBr)[nH+]1: N | 9.237
Cc1nnn([Si](C)(C)C(C#[NH+])[Si](C)(C)CBr)n1: N | 8.818

C=Cc1c[nH]c2cc(N)ccc12:

C=Cc1c[nH]c2cc([NH3+])ccc12: N | 9.360

CC(=O)C=C(O)C(N)=O:

CC(=[OH+])C=C(O)C(N)=O: O | 9.128
CC(=O)C=C(O)C(N)=[OH+]: O | 8.816